Effects of one substituent, calculated (gas phase, 298.15 K, ±2 kJ/mol)

**Bond dissociation enthalpy**

substituent: molecule, product, bond dissociation enthalpy (kJ/mol)
- isopropyl: CC(C)C(N)C(=O)NCC(N)=O, CC(C)C([NH])C(=O)NCC(N)=O + [H], 418.7
- carbamoyl: NC(=O)CNC(=O)C(N)C(N)=O, [NH]C(C(N)=O)C(=O)NCC(N)=O + [H], 423.2
- 2-oxopropyl: CC(=O)CC(N)C(=O)NCC(N)=O, CC(=O)CC([NH])C(=O)NCC(N)=O + [H], 423.4
- vinyl: C=CC(N)C(=O)NCC(N)=O, C=CC([NH])C(=O)NCC(N)=O + [H], 424.6
- methoxy: COC(N)C(=O)NCC(N)=O, COC([NH])C(=O)NCC(N)=O + [H], 425.1
- benzyl: NC(=O)CNC(=O)C(N)Cc1ccccc1, [NH]C(Cc1ccccc1)C(=O)NCC(N)=O + [H], 425.5
- methylsulfonyl: CS(=O)(=O)C(N)C(=O)NCC(N)=O, CS(=O)(=O)C([NH])C(=O)NCC(N)=O + [H], 425.6
- ethynyl: C#CC(N)C(=O)NCC(N)=O, C#CC([NH])C(=O)NCC(N)=O + [H], 425.9
- chloromethyl: NC(=O)CNC(=O)C(N)CCl, [NH]C(CCl)C(=O)NCC(N)=O + [H], 426.3
- formyl: NC(=O)CNC(=O)C(N)C=O, [NH]C(C=O)C(=O)NCC(N)=O + [H], 429.0
- acetoxy: CC(=O)OC(N)C(=O)NCC(N)=O, CC(=O)OC([NH])C(=O)NCC(N)=O + [H], 432.8
- acetamido: CC(=O)NC(N)C(=O)NCC(N)=O, CC(=O)NC([NH])C(=O)NCC(N)=O + [H], 436.2

**Proton affinity**

substituent: molecule, product, proton affinity (kJ/mol)
- methylthio: CSC(O)C(=O)OCC(C)=O, CSC([OH2+])C(=O)OCC(C)=O, 837.3
- hydroxy: CC(=O)COC(=O)C(O)O, CC(=O)COC(=O)C(O)[OH2+], 839.2
- ethyl: CCC(O)C(=O)OCC(C)=O, CCC([OH2+])C(=O)OCC(C)=O, 841.8
- isopropyl: CC(=O)COC(=O)C(O)C(C)C, CC(=O)COC(=O)C([OH2+])C(C)C, 844.9
- hydroxymethyl: CC(=O)COC(=O)C(O)CO, CC(=O)COC(=O)C([OH2+])CO, 846.1
- phenyl: CC(=O)COC(=O)C(O)c1ccccc1, CC(=O)COC(=O)C([OH2+])c1ccccc1, 848.6
- acetyl: CC(=O)COC(=O)C(O)C(C)=O, CC(=O)COC(=O)C([OH2+])C(C)=O, 849.2
- cyclopropyl: CC(=O)COC(=O)C(O)C1CC1, CC(=O)COC(=O)C([OH2+])C1CC1, 851.5
- tert-butyl: CC(=O)COC(=O)C(O)C(C)(C)C, CC(=O)COC(=O)C([OH2+])C(C)(C)C, 853.2
- methoxycarbonyl: COC(=O)C(O)C(=O)OCC(C)=O, COC(=O)C([OH2+])C(=O)OCC(C)=O, 853.7
- benzyl: CC(=O)COC(=O)C(O)Cc1ccccc1, CC(=O)COC(=O)C([OH2+])Cc1ccccc1, 860.9